Computed bonds broken and formed (isolated molecules, 298.15 K, bond dissociation enthalpies in kJ/mol, ±1.8 kJ/mol):

OC(O)S + chloromethane, CCl → methanethiol, CS + OC(O)Cl: ΔH -13.8 kJ/mol
  broken: S-C in OC(O)S 310.0, C-Cl in chloromethane, CCl 349.7
  formed: S-C in methanethiol, CS 311.1, C-Cl in OC(O)Cl 362.4

OC(S)C1CC1 + hydrogen, [H][H] → hydroxymethylcyclopropane, OCC1CC1 + hydrogen sulfide, S: ΔH -39.2 kJ/mol
  broken: C-S in OC(S)C1CC1 299.9, H-H in hydrogen, [H][H] 435.4
  formed: C-H in hydroxymethylcyclopropane, OCC1CC1 394.0, S-H in hydrogen sulfide, S 380.5